## Computed conformers (gas phase, atoms numbered as in the SMILES, hydrogens last, ±0.004 eV)

### O[C@H]1CC[C@@H]1[SiH3]

conformer,shape,relative energy (eV)
1,H7-O1-C2-C3 -53°,0.000
2,H7-O1-C2-C3 74°,0.074
3,H7-O1-C2-C3 -51°,0.100

16
O[C@H]1CC[C@@H]1[SiH3] conformer 1, 0.000 eV
O -2.012 -0.990 0.579
C -0.639 -0.709 0.548
C 0.337 -1.685 -0.127
C 1.167 -0.457 -0.560
C -0.103 0.422 -0.371
Si 0.052 2.150 0.314
H -2.299 -1.171 -0.318
H -0.350 -0.534 1.584
H -0.141 -2.147 -0.993
H 0.805 -2.454 0.483
H 1.936 -0.216 0.173
H 1.614 -0.473 -1.550
H -0.684 0.414 -1.298
H 0.825 2.083 1.573
H 0.767 3.034 -0.631
H -1.275 2.733 0.594

16
O[C@H]1CC[C@@H]1[SiH3] conformer 2, 0.074 eV
O 1.251 0.137 1.914
C 0.587 -0.469 0.817
C -0.944 -0.540 0.993
C -1.071 0.797 0.231
C 0.389 0.600 -0.279
Si 0.506 -0.033 -2.029
H 1.246 -0.484 2.646
H 1.093 -1.396 0.536
H -1.299 -0.570 2.021
H -1.373 -1.372 0.437
H -1.860 0.857 -0.518
H -1.155 1.651 0.898
H 1.051 1.455 -0.145
H 0.040 1.002 -2.973
H 1.894 -0.410 -2.366
H -0.355 -1.226 -2.183

16
O[C@H]1CC[C@@H]1[SiH3] conformer 3, 0.100 eV
O -2.282 0.554 -0.379
C -0.922 0.720 -0.036
C -0.549 0.237 1.382
C 0.052 -1.051 0.774
C 0.027 -0.362 -0.624
Si 1.687 0.289 -1.178
H -2.532 -0.354 -0.194
H -0.700 1.760 -0.270
H -1.386 0.130 2.069
H 0.210 0.868 1.840
H 1.022 -1.362 1.159
H -0.622 -1.905 0.831
H -0.429 -0.937 -1.431
H 2.611 -0.827 -1.465
H 1.544 1.128 -2.385
H 2.268 1.111 -0.094

### CS[C@H](Cl)CCC(F)F

conformer,shape,relative energy (eV)
1,C1-S2-C3-Cl4 -65°; S2-C3-C5-C6 60°; C3-C5-C6-C7 180°; C5-C6-C7-F8 -58°,0.000
2,C1-S2-C3-Cl4 -64°; S2-C3-C5-C6 -175°; C3-C5-C6-C7 177°; C5-C6-C7-F8 179°,0.003
3,C1-S2-C3-Cl4 -65°; S2-C3-C5-C6 177°; C3-C5-C6-C7 53°; C5-C6-C7-F8 54°,0.010
4,C1-S2-C3-Cl4 -63°; S2-C3-C5-C6 -57°; C3-C5-C6-C7 -53°; C5-C6-C7-F8 -55°,0.026
5,C1-S2-C3-Cl4 66°; S2-C3-C5-C6 -170°; C3-C5-C6-C7 180°; C5-C6-C7-F8 -62°,0.039

18
CS[C@H](Cl)CCC(F)F conformer 1, 0.000 eV
C -1.516 -2.938 -0.590
S -1.014 -1.532 0.411
C -0.368 -0.472 -0.880
Cl 1.100 -1.173 -1.670
C -0.060 0.916 -0.342
C 0.965 0.925 0.784
C 1.247 2.316 1.279
F 1.696 3.104 0.263
F 0.107 2.895 1.748
H -2.250 -2.640 -1.335
H -1.967 -3.657 0.089
H -0.650 -3.387 -1.070
H -1.098 -0.409 -1.683
H 0.298 1.527 -1.170
H -0.999 1.346 0.008
H 1.906 0.490 0.446
H 0.618 0.338 1.635
H 1.987 2.351 2.076

18
CS[C@H](Cl)CCC(F)F conformer 2, 0.003 eV
C -2.718 -1.041 -2.044
S -2.157 -0.933 -0.339
C -0.495 -0.324 -0.610
Cl 0.517 -1.509 -1.521
C 0.145 -0.006 0.729
C 1.520 0.630 0.594
C 2.090 0.988 1.937
F 3.321 1.543 1.789
F 1.307 1.920 2.549
H -2.685 -0.065 -2.523
H -3.747 -1.388 -2.010
H -2.112 -1.755 -2.596
H -0.530 0.557 -1.248
H -0.525 0.675 1.256
H 0.205 -0.927 1.313
H 1.469 1.545 0.002
H 2.214 -0.052 0.104
H 2.183 0.141 2.617

18
CS[C@H](Cl)CCC(F)F conformer 3, 0.010 eV
C 2.951 -0.893 1.167
S 1.247 -0.985 1.733
C 0.452 -0.027 0.450
Cl 0.979 1.702 0.470
C -1.055 -0.127 0.625
C -1.876 0.704 -0.355
C -1.521 0.456 -1.794
F -1.600 -0.876 -2.079
F -2.412 1.088 -2.602
H 3.053 -1.328 0.176
H 3.543 -1.470 1.873
H 3.294 0.138 1.166
H 0.770 -0.400 -0.521
H -1.308 0.173 1.643
H -1.314 -1.181 0.519
H -1.747 1.768 -0.162
H -2.932 0.465 -0.234
H -0.525 0.794 -2.075

18
CS[C@H](Cl)CCC(F)F conformer 4, 0.026 eV
C 0.004 -0.930 -2.814
S 0.937 -0.716 -1.292
C 0.114 0.737 -0.644
Cl 0.322 2.170 -1.714
C 0.642 1.088 0.740
C 0.514 -0.034 1.769
C -0.880 -0.586 1.883
F -1.766 0.418 2.141
F -0.947 -1.453 2.927
H -1.055 -1.060 -2.603
H 0.154 -0.076 -3.470
H 0.387 -1.827 -3.292
H -0.961 0.565 -0.631
H 1.690 1.371 0.645
H 0.097 1.966 1.082
H 0.795 0.346 2.751
H 1.176 -0.865 1.529
H -1.225 -1.113 0.995